Distorted molecules, calculated positions (bohr) and forces (hartree/bohr, ±0.00018). Atoms in the order of the SMILES, hydrogens last

## CC(=O)C/C=C(\C)c1ccc(F)cc1

Energy above the relaxed shape: 0.0516 hartree

C1: at (-4.118, -2.193, -5.433); force (0.0218, 0.0186, 0.0382)
C2: at (-1.458, -3.025, -5.041); force (0.0324, -0.0076, -0.0047)
O3: at (0.119, -2.878, -6.729); force (-0.0125, -0.0006, 0.0154)
C4: at (-0.695, -4.185, -2.412); force (-0.0785, -0.0066, -0.0375)
C5: at (-0.764, -2.339, -0.430); force (-0.0074, 0.0539, 0.0432)
C6: at (1.144, -0.608, -0.125); force (-0.0273, -0.0235, 0.0310)
C7: at (3.586, -0.732, -1.519); force (0.0170, 0.0226, -0.0110)
C8: at (0.912, 1.165, 2.049); force (-0.0011, 0.0264, -0.0103)
C9: at (-1.488, 2.383, 2.679); force (0.1163, -0.0332, 0.0045)
C10: at (-1.562, 4.041, 4.512); force (-0.0027, 0.0545, 0.0763)
C11: at (0.601, 4.745, 6.083); force (-0.0216, -0.0266, -0.0642)
F12: at (0.197, 6.502, 7.787); force (0.0047, 0.0074, 0.0173)
C13: at (2.911, 3.782, 5.411); force (-0.0140, -0.0248, -0.0267)
C14: at (3.074, 2.009, 3.267); force (-0.0195, 0.0145, 0.0363)
H15: at (-5.232, -3.807, -5.311); force (-0.0257, -0.0285, -0.0053)
H16: at (-4.288, -1.147, -7.098); force (-0.0050, 0.0097, -0.0272)
H17: at (-4.678, -1.011, -3.834); force (-0.0001, 0.0005, -0.0004)
H18: at (-2.143, -5.633, -2.039); force (0.0021, 0.0015, -0.0005)
H19: at (0.944, -5.150, -2.650); force (0.0541, -0.0223, -0.0065)
H20: at (-2.551, -2.139, 0.857); force (0.0370, -0.0063, -0.0274)
H21: at (3.385, -1.792, -3.298); force (0.0048, 0.0035, 0.0092)
H22: at (5.202, -1.481, -0.361); force (-0.0176, 0.0033, -0.0103)
H23: at (4.126, 1.284, -2.017); force (-0.0033, -0.0238, 0.0030)
H24: at (-2.989, 1.843, 1.761); force (-0.0821, -0.0238, -0.0503)
H25: at (-3.372, 4.892, 5.043); force (0.0072, -0.0003, -0.0021)
H26: at (4.547, 4.190, 6.461); force (0.0187, 0.0074, 0.0096)
H27: at (4.870, 1.146, 2.838); force (0.0024, 0.0042, 0.0002)

## CC#CC(=C=O)Cc1cccs1

Energy above the relaxed shape: 0.2567 hartree

C1: at (-0.015, 4.691, -5.194); force (0.1129, -0.1105, -0.0914)
C2: at (1.232, 2.194, -3.941); force (-0.0254, -0.0139, 0.0217)
C3: at (1.858, 0.217, -2.715); force (-0.1088, 0.2520, -0.1709)
C4: at (2.953, -1.367, -1.453); force (-0.0880, -0.1533, 0.1310)
C5: at (5.075, -2.172, -1.063); force (-0.0338, 0.0220, -0.0049)
O6: at (6.998, -2.908, -1.096); force (0.1756, -0.0700, 0.0151)
C7: at (0.654, -3.325, 0.145); force (0.1195, -0.0011, 0.0674)
C8: at (-0.507, -2.019, 2.275); force (-0.0454, 0.0015, -0.0481)
C9: at (-3.113, -1.535, 2.332); force (0.0153, -0.1467, -0.2202)
C10: at (-4.098, -0.180, 3.932); force (-0.0572, 0.1545, 0.2434)
C11: at (-1.978, 0.479, 5.753); force (-0.0458, 0.0641, 0.0358)
S12: at (0.784, -0.318, 4.443); force (0.0325, 0.0137, 0.0499)
H13: at (1.808, 5.655, -5.967); force (-0.0333, -0.0127, 0.0092)
H14: at (-0.816, 5.932, -4.113); force (-0.0525, 0.0608, 0.0732)
H15: at (-1.142, 4.152, -6.937); force (0.0110, 0.0062, 0.0270)
H16: at (1.925, -4.863, 1.158); force (-0.0222, 0.0211, -0.0312)
H17: at (-0.614, -4.140, -1.038); force (-0.0332, -0.0186, -0.0421)
H18: at (-4.355, -2.329, 0.576); force (0.0325, 0.0148, 0.0431)
H19: at (-6.047, 0.640, 4.748); force (0.0430, -0.0310, -0.0381)
H20: at (-2.058, 1.993, 7.729); force (0.0032, -0.0529, -0.0698)

## C=C[C@@H](CO)S/C=C\CN

Energy above the relaxed shape: 0.2851 hartree

C1: at (3.320, 4.186, 2.801); force (0.0010, 0.0299, -0.0845)
C2: at (3.105, 3.704, -0.053); force (0.0687, 0.4524, 0.2833)
C3: at (2.613, 1.822, -1.120); force (-0.0763, -0.3696, -0.1522)
C4: at (3.223, -0.687, 0.426); force (0.0045, -0.0415, -0.0415)
O5: at (2.768, -3.220, -1.309); force (0.0304, 0.0701, 0.0434)
S6: at (-0.604, 1.787, -2.622); force (-0.0010, -0.0140, -0.0044)
C7: at (-2.453, 1.242, 0.014); force (0.0668, 0.1694, 0.0515)
C8: at (-3.947, -0.375, 0.837); force (-0.0550, -0.1572, 0.0250)
C9: at (-4.165, -3.050, -0.455); force (-0.1631, 0.0684, 0.0493)
N10: at (-2.632, -3.896, -2.262); force (0.0406, -0.0722, 0.0642)
H11: at (3.600, 6.278, 3.683); force (-0.0067, -0.0577, -0.0292)
H12: at (3.398, 2.581, 4.063); force (0.0000, 0.0021, 0.0014)
H13: at (2.890, 5.842, -1.238); force (0.0117, -0.0649, 0.0346)
H14: at (3.730, 1.575, -2.707); force (0.0194, -0.0073, -0.0452)
H15: at (1.902, -0.889, 1.973); force (0.0022, -0.0006, 0.0055)
H16: at (5.295, -0.719, 1.067); force (-0.0348, -0.0007, -0.0128)
H17: at (0.987, -3.334, -1.074); force (-0.0165, -0.0104, -0.0056)
H18: at (-2.412, 3.023, 1.695); force (0.0038, -0.0378, -0.0562)
H19: at (-5.143, -0.345, 2.586); force (0.0172, 0.0103, -0.0196)
H20: at (-6.101, -2.440, -1.537); force (0.0166, -0.0136, 0.0224)
H21: at (-5.156, -4.423, 0.990); force (0.0389, 0.0172, -0.0282)
H22: at (-3.038, -5.637, -2.636); force (0.0015, -0.0324, -0.0241)
H23: at (-2.041, -2.796, -3.462); force (0.0302, 0.0601, -0.0773)

## O=CC[C@@H](F)C[C@@H]1CO1

Energy above the relaxed shape: 0.1603 hartree

O1: at (-3.439, -1.596, 3.049); force (-0.0630, -0.0089, -0.0951)
C2: at (-4.043, -1.976, 0.665); force (0.2397, 0.0117, 0.1495)
C3: at (-1.530, -2.652, -0.892); force (-0.0159, -0.0483, 0.1059)
C4: at (1.051, -2.485, 0.626); force (-0.0124, 0.0676, -0.0605)
F5: at (2.916, -3.374, -1.195); force (-0.0224, 0.0014, 0.0364)
C6: at (1.904, 0.216, 1.441); force (-0.3537, 0.0175, -0.1371)
C7: at (1.509, 1.982, -0.827); force (0.0940, -0.0183, -0.0361)
C8: at (0.997, 4.695, -0.558); force (0.0190, -0.0149, -0.0945)
O9: at (-0.781, 2.812, -1.748); force (-0.0084, 0.0128, 0.0191)
H10: at (-5.607, -2.270, -0.164); force (-0.1309, -0.0112, -0.0495)
H11: at (-1.527, -1.716, -2.495); force (0.0067, 0.0407, -0.0834)
H12: at (-1.678, -4.718, -1.113); force (-0.0041, 0.0059, -0.0128)
H13: at (0.862, -3.384, 2.324); force (0.0071, -0.0497, 0.0339)
H14: at (0.401, 1.163, 2.688); force (0.0236, -0.0304, 0.0011)
H15: at (3.404, 0.250, 2.041); force (0.2878, 0.0090, 0.1139)
H16: at (2.986, 1.366, -2.424); force (-0.0343, 0.0188, 0.0285)
H17: at (1.759, 6.101, -2.039); force (-0.0128, -0.0258, 0.0303)
H18: at (0.396, 5.351, 1.130); force (-0.0201, 0.0220, 0.0507)

## C=C(F)CO/C=C\[S@@](C)=O

Energy above the relaxed shape: 0.0223 hartree

C1: at (-4.577, 0.736, 3.612); force (0.0036, -0.0027, 0.0014)
C2: at (-3.688, -0.546, 1.655); force (-0.0007, -0.0290, -0.0107)
F3: at (-4.362, 0.090, -0.712); force (-0.0017, 0.0042, -0.0015)
C4: at (-2.035, -2.941, 1.598); force (0.0797, 0.1518, 0.0998)
O5: at (0.308, -2.260, 0.303); force (-0.0116, -0.0160, -0.0111)
C6: at (1.900, -0.558, 1.379); force (-0.0105, -0.0047, 0.0062)
C7: at (3.739, 0.522, 0.046); force (-0.0002, 0.0000, -0.0013)
S8: at (4.336, -0.153, -3.192); force (0.0000, -0.0005, 0.0001)
C9: at (1.653, 1.525, -4.435); force (0.0004, 0.0002, -0.0005)
O10: at (6.615, 1.324, -3.874); force (0.0000, 0.0002, 0.0001)
H11: at (-5.877, 2.282, 3.350); force (0.0019, 0.0016, -0.0006)
H12: at (-4.001, 0.218, 5.496); force (-0.0011, -0.0008, 0.0001)
H13: at (-1.481, -3.222, 3.664); force (-0.0118, -0.0085, -0.0255)
H14: at (-2.800, -4.371, 0.797); force (-0.0477, -0.0956, -0.0570)
H15: at (1.600, -0.151, 3.366); force (0.0001, 0.0001, 0.0000)
H16: at (5.076, 1.807, 0.897); force (-0.0001, -0.0002, 0.0002)
H17: at (1.743, 1.345, -6.481); force (0.0000, 0.0000, 0.0001)
H18: at (-0.066, 0.666, -3.705); force (-0.0003, -0.0002, 0.0003)
H19: at (1.807, 3.495, -3.876); force (0.0000, 0.0002, 0.0001)

## CC(C)CC(=O)OCCCl

Energy above the relaxed shape: 0.0423 hartree

C1: at (1.237, 3.339, -0.208); force (0.0010, 0.0116, -0.0263)
C2: at (-0.255, 2.183, 1.910); force (-0.0082, -0.0305, -0.0041)
C3: at (-0.510, 3.859, 4.237); force (0.0088, 0.0444, -0.0353)
C4: at (0.823, -0.463, 2.585); force (0.0728, 0.0382, 0.0442)
C5: at (1.213, -2.251, 0.449); force (-0.1125, 0.0332, 0.0530)
O6: at (3.021, -2.992, -0.483); force (0.0776, -0.0293, -0.0412)
O7: at (-1.249, -2.929, -0.241); force (0.0240, 0.0034, -0.0114)
C8: at (-1.247, -4.398, -2.429); force (-0.0466, -0.0407, -0.0343)
C9: at (-0.881, -2.960, -5.001); force (0.0296, 0.0209, 0.0570)
Cl10: at (-3.069, -0.430, -5.349); force (-0.0015, -0.0057, -0.0013)
H11: at (0.273, 5.170, -0.749); force (0.0174, -0.0180, 0.0030)
H12: at (3.211, 3.662, 0.414); force (-0.0099, 0.0029, -0.0060)
H13: at (1.296, 2.090, -1.979); force (-0.0022, 0.0176, 0.0262)
H14: at (-2.127, 1.735, 1.187); force (-0.0062, 0.0053, -0.0007)
H15: at (1.363, 4.214, 5.099); force (-0.0082, 0.0053, -0.0076)
H16: at (-1.601, 3.008, 5.649); force (-0.0213, -0.0133, 0.0198)
H17: at (-1.509, 5.765, 3.596); force (0.0249, -0.0382, 0.0181)
H18: at (-0.203, -1.178, 4.211); force (-0.0066, -0.0112, -0.0069)
H19: at (2.884, -0.104, 3.438); force (-0.0393, -0.0067, -0.0180)
H20: at (-3.307, -5.276, -2.565); force (0.0444, 0.0148, 0.0064)
H21: at (0.199, -5.977, -2.286); force (-0.0177, 0.0196, -0.0045)
H22: at (-1.043, -4.302, -6.449); force (-0.0041, -0.0131, -0.0235)
H23: at (1.026, -2.050, -4.957); force (-0.0161, -0.0104, -0.0065)